**Conformers of O[C@H](F)Cc1ncc(/C=C\c2ccncc2)o1, computed (gas phase, atoms numbered as in the SMILES, hydrogens last, from a machine-learned potential, ±0.004 eV)**

conformer	shape	energy above the lowest (eV)
1	H18-O1-C2-F3 77°; O1-C2-C4-C5 58°; C2-C4-C5-N6 -45°; C7-C8-C9-C10 170°; C9-C10-C11-C12 -46°; hydrogen bond O1-H···N6 1.99 Å	0.000
2	H18-O1-C2-F3 76°; O1-C2-C4-C5 57°; C2-C4-C5-N6 -40°; C7-C8-C9-C10 -173°; C9-C10-C11-C12 -135°; hydrogen bond O1-H···N6 1.97 Å	0.014
3	H18-O1-C2-F3 77°; O1-C2-C4-C5 58°; C2-C4-C5-N6 -46°; C7-C8-C9-C10 -172°; C9-C10-C11-C12 -135°; hydrogen bond O1-H···N6 1.99 Å	0.015
4	H18-O1-C2-F3 77°; O1-C2-C4-C5 57°; C2-C4-C5-N6 -43°; C7-C8-C9-C10 15°; C9-C10-C11-C12 -132°; hydrogen bond O1-H···N6 1.97 Å	0.017
5	H18-O1-C2-F3 77°; O1-C2-C4-C5 57°; C2-C4-C5-N6 -42°; C7-C8-C9-C10 -12°; C9-C10-C11-C12 126°; hydrogen bond O1-H···N6 1.97 Å	0.020